Enthalpies of isomers, calculated (gas phase, 298.15 K, ±0.3 kcal/mol)

**C3H8ClNS**

isomer,enthalpy above the lowest of these (kcal/mol)
CSC[C@@H](N)Cl,0.0
N[C@@H](CS)CCl,1.8
NC[C@@H](Cl)CS,1.8
NCSCCCl,6.5
NCCSCCl,8.0
CSCNCCl,8.0

**C11H20N2O3S**

isomer,enthalpy above the lowest of these (kcal/mol)
CS[C@@H]1CC[C@](C(C)C)([N+](=O)[O-])[C@@H](C(C)=O)N1,0.0
CS[C@@H]1CC[C@@](C(C)C)([N+](=O)[O-])[C@@H](C(C)=O)N1,0.2
CS[C@@H]1CC[C@](C(C)C)([N+](=O)[O-])[C@H](C(C)=O)N1,0.7
CS[C@@H]1CC[C@@](C(C)C)([N+](=O)[O-])[C@H](C(C)=O)N1,4.4